Conformers (computed, gas phase, atoms numbered as in the SMILES, hydrogens last, from a machine-learned potential, ±0.1 kcal/mol):

**COc1ccc(/C=C/C=C\C=C\C2CC2)cc1**

| conformer | shape | ΔE (kcal/mol) |
| --- | --- | --- |
| 1 | C1-O2-C3-C4 1°; C5-C6-C7-C8 -178°; C7-C8-C9-C10 179°; C9-C10-C11-C12 180°; C11-C12-C13-C14 -91° | 0.00 |
| 2 | C1-O2-C3-C4 0°; C5-C6-C7-C8 175°; C7-C8-C9-C10 179°; C9-C10-C11-C12 180°; C11-C12-C13-C14 -90° | 0.00 |
| 3 | C1-O2-C3-C4 180°; C5-C6-C7-C8 -174°; C7-C8-C9-C10 -178°; C9-C10-C11-C12 180°; C11-C12-C13-C14 20° | 0.22 |
| 4 | C1-O2-C3-C4 180°; C5-C6-C7-C8 -178°; C7-C8-C9-C10 -174°; C9-C10-C11-C12 39°; C11-C12-C13-C14 19° | 3.16 |

**COc1ccc(/C=C/C=C/C=C/CO)cc1**

| conformer | shape | ΔE (kcal/mol) |
| --- | --- | --- |
| 1 | C1-O2-C3-C4 180°; C5-C6-C7-C8 -3°; C7-C8-C9-C10 179°; C9-C10-C11-C12 180°; C11-C12-C13-O14 -119° | 0.00 |
| 2 | C1-O2-C3-C4 0°; C5-C6-C7-C8 -4°; C7-C8-C9-C10 178°; C9-C10-C11-C12 180°; C11-C12-C13-O14 119° | 0.19 |
| 3 | C1-O2-C3-C4 0°; C5-C6-C7-C8 179°; C7-C8-C9-C10 180°; C9-C10-C11-C12 179°; C11-C12-C13-O14 -114° | 1.49 |
| 4 | C1-O2-C3-C4 1°; C5-C6-C7-C8 -3°; C7-C8-C9-C10 179°; C9-C10-C11-C12 179°; C11-C12-C13-O14 -125° | 1.51 |
| 5 | C1-O2-C3-C4 -179°; C5-C6-C7-C8 -177°; C7-C8-C9-C10 -180°; C9-C10-C11-C12 -180°; C11-C12-C13-O14 -116° | 1.70 |

**COc1ccc(/C=C/C=C/C=C\CO)cc1**

| conformer | shape | ΔE (kcal/mol) |
| --- | --- | --- |
| 1 | C1-O2-C3-C4 0°; C5-C6-C7-C8 178°; C7-C8-C9-C10 179°; C9-C10-C11-C12 -180°; C11-C12-C13-O14 -117° | 0.00 |
| 2 | C1-O2-C3-C4 0°; C5-C6-C7-C8 -4°; C7-C8-C9-C10 180°; C9-C10-C11-C12 -180°; C11-C12-C13-O14 -117° | 0.18 |
| 3 | C1-O2-C3-C4 180°; C5-C6-C7-C8 -5°; C7-C8-C9-C10 178°; C9-C10-C11-C12 177°; C11-C12-C13-O14 62° | 0.91 |
| 4 | C1-O2-C3-C4 -179°; C5-C6-C7-C8 -174°; C7-C8-C9-C10 -179°; C9-C10-C11-C12 -178°; C11-C12-C13-O14 -63° | 1.07 |
| 5 | C1-O2-C3-C4 1°; C5-C6-C7-C8 -175°; C7-C8-C9-C10 -180°; C9-C10-C11-C12 -179°; C11-C12-C13-O14 -103° | 1.30 |

**COc1ccc(/C=C/C=C\C=C/CO)cc1**

| conformer | shape | ΔE (kcal/mol) |
| --- | --- | --- |
| 1 | C1-O2-C3-C4 -179°; C5-C6-C7-C8 1°; C7-C8-C9-C10 -180°; C9-C10-C11-C12 -179°; C11-C12-C13-O14 -120° | 0.00 |
| 2 | C1-O2-C3-C4 -180°; C5-C6-C7-C8 -175°; C7-C8-C9-C10 -179°; C9-C10-C11-C12 -180°; C11-C12-C13-O14 -119° | 0.21 |
| 3 | C1-O2-C3-C4 1°; C5-C6-C7-C8 -8°; C7-C8-C9-C10 180°; C9-C10-C11-C12 -177°; C11-C12-C13-O14 -157° | 1.34 |
| 4 | C1-O2-C3-C4 -180°; C5-C6-C7-C8 -169°; C7-C8-C9-C10 177°; C9-C10-C11-C12 -51°; C11-C12-C13-O14 -132° | 1.87 |